Effects of one substituent, computed (gas phase, 298.15 K, machine-learned potential, ±1.8 kJ/mol)

Bond dissociation enthalpy

| substituent | molecule | product | bond dissociation enthalpy (kJ/mol) |
| --- | --- | --- | --- |
| 4-chlorophenyl | O=CC(Br)Cc1ccc(Cl)cc1 | O=CC(Br)[CH]c1ccc(Cl)cc1 + [H] | 365 |
| 4-(trifluoromethyl)phenyl | O=CC(Br)Cc1ccc(C(F)(F)F)cc1 | O=CC(Br)[CH]c1ccc(C(F)(F)F)cc1 + [H] | 365 |
| tert-butyl | CC(C)(C)CC(Br)C=O | CC(C)(C)[CH]C(Br)C=O + [H] | 399 |
| silyl | O=CC(Br)C[SiH3] | O=CC(Br)[CH][SiH3] + [H] | 402 |
| carboxymethyl | O=CC(Br)CCC(=O)O | O=CC(Br)[CH]CC(=O)O + [H] | 410 |
| H | CC(Br)C=O | [CH2]C(Br)C=O + [H] | 418 |

| substituent | molecule | product | bond dissociation enthalpy (kJ/mol) |
| --- | --- | --- | --- |
| hydroxymethyl | NCC([SiH3])CCO | [NH]CC([SiH3])CCO + [H] | 415 |
| 4-pyridyl | NCC([SiH3])Cc1ccncc1 | [NH]CC([SiH3])Cc1ccncc1 + [H] | 415 |
| 4-chlorophenyl | NCC([SiH3])Cc1ccc(Cl)cc1 | [NH]CC([SiH3])Cc1ccc(Cl)cc1 + [H] | 416 |
| cyanomethyl | N#CCCC([SiH3])CN | N#CCCC([SiH3])C[NH] + [H] | 418 |
| H | CC([SiH3])CN | CC([SiH3])C[NH] + [H] | 418 |
| acetamido | CC(=O)NCC([SiH3])CN | CC(=O)NCC([SiH3])C[NH] + [H] | 425 |

Proton affinity

| substituent | molecule | product | proton affinity (kJ/mol) |
| --- | --- | --- | --- |
| nitro | CCOC(=O)C(N)[N+](=O)[O-] | CCOC(=O)C([NH3+])[N+](=O)[O-] | 844 |
| fluoro | CCOC(=O)C(N)F | CCOC(=O)C([NH3+])F | 853 |
| cyano | CCOC(=O)C(N)C#N | CCOC(=O)C([NH3+])C#N | 855 |
| bromo | CCOC(=O)C(N)Br | CCOC(=O)C([NH3+])Br | 862 |
| chloro | CCOC(=O)C(N)Cl | CCOC(=O)C([NH3+])Cl | 862 |
| trifluoromethyl | CCOC(=O)C(N)C(F)(F)F | CCOC(=O)C([NH3+])C(F)(F)F | 870 |
| methylsulfonyl | CCOC(=O)C(N)S(C)(=O)=O | CCOC(=O)C([NH3+])S(C)(=O)=O | 884 |
| hydroxy | CCOC(=O)C(N)O | CCOC(=O)C([NH3+])O | 893 |
| mercapto | CCOC(=O)C(N)S | CCOC(=O)C([NH3+])S | 896 |
| acetoxy | CCOC(=O)C(N)OC(C)=O | CCOC(=O)C([NH3+])OC(C)=O | 906 |
| methoxy | CCOC(=O)C(N)OC | CCOC(=O)C([NH3+])OC | 908 |
| ethynyl | C#CC(N)C(=O)OCC | C#CC([NH3+])C(=O)OCC | 908 |
| methylthio | CCOC(=O)C(N)SC | CCOC(=O)C([NH3+])SC | 909 |
| carboxy | CCOC(=O)C(N)C(=O)O | CCOC(=O)C([NH3+])C(=O)O | 909 |
| H | CCOC(=O)CN | CCOC(=O)C[NH3+] | 910 |
| formyl | CCOC(=O)C(N)C=O | CCOC(=O)C([NH3+])C=O | 911 |
| vinyl | C=CC(N)C(=O)OCC | C=CC([NH3+])C(=O)OCC | 922 |
| methyl | CCOC(=O)C(C)N | CCOC(=O)C(C)[NH3+] | 924 |
| amino | CCOC(=O)C(N)N | CCOC(=O)C(N)[NH3+] | 927 |
| methoxycarbonyl | CCOC(=O)C(N)C(=O)OC | CCOC(=O)C([NH3+])C(=O)OC | 928 |
| ethyl | CCOC(=O)C(N)CC | CCOC(=O)C([NH3+])CC | 930 |
| hydroxymethyl | CCOC(=O)C(N)CO | CCOC(=O)C([NH3+])CO | 931 |
| acetyl | CCOC(=O)C(N)C(C)=O | CCOC(=O)C([NH3+])C(C)=O | 932 |
| dimethylamino | CCOC(=O)C(N)N(C)C | CCOC(=O)C([NH3+])N(C)C | 933 |
| cyclopropyl | CCOC(=O)C(N)C1CC1 | CCOC(=O)C([NH3+])C1CC1 | 935 |
| isopropyl | CCOC(=O)C(N)C(C)C | CCOC(=O)C([NH3+])C(C)C | 936 |
| tert-butyl | CCOC(=O)C(N)C(C)(C)C | CCOC(=O)C([NH3+])C(C)(C)C | 936 |
| carbamoyl | CCOC(=O)C(N)C(N)=O | CCOC(=O)C([NH3+])C(N)=O | 936 |
| phenyl | CCOC(=O)C(N)c1ccccc1 | CCOC(=O)C([NH3+])c1ccccc1 | 937 |
| acetamido | CCOC(=O)C(N)NC(C)=O | CCOC(=O)C([NH3+])NC(C)=O | 938 |
| benzyl | CCOC(=O)C(N)Cc1ccccc1 | CCOC(=O)C([NH3+])Cc1ccccc1 | 945 |
| aminomethyl | CCOC(=O)C(N)CN | CCOC(=O)C([NH3+])CN | 955 |